Relaxed molecules: calculated positions (Å); atoms in no particular order

atom,x (Å),y (Å),z (Å)
H1,-2.169,1.314,-2.295
C2,-1.755,0.230,-0.448
C3,-2.725,0.900,-1.452
C4,-3.276,-0.502,-1.789
H5,0.152,0.771,-1.255
H6,1.135,2.309,1.982
C7,-1.971,-1.096,-1.218
C8,0.982,1.901,0.985
H9,-1.219,-1.207,-2.002
C10,-0.384,0.833,-0.302
H11,-3.526,-0.718,-2.825
H12,0.241,-2.199,1.486
H13,3.247,-1.286,-0.518
H14,2.986,0.298,2.102
H15,3.222,-1.446,1.968
H16,1.863,2.109,0.378
H17,1.640,-2.847,0.623
C18,0.907,-2.038,0.637
H19,-1.129,2.471,0.929
H20,1.925,-0.538,-1.408
C21,1.604,-0.683,0.742
H22,-2.236,0.169,0.533
H23,-4.129,-0.750,-1.158
C24,2.469,-0.657,2.001
H25,1.859,-0.809,2.894
C26,-0.309,2.282,0.234
H27,-0.263,3.092,-0.490
H28,3.028,0.458,-0.453
H29,-0.083,0.180,1.729
C30,0.552,0.420,0.869
H31,-2.033,-2.021,-0.649
H32,-3.416,1.653,-1.078
C33,2.498,-0.494,-0.481
H34,0.315,-2.104,-0.275

Bonds of each atom but hydrogen, with their lengths:
C2: C3 1.548, C7 1.548, C10 1.505, H22 1.094
C3: H1 1.091, C2 1.548, C4 1.544, H32 1.088
C4: C3 1.544, C7 1.543, H11 1.087, H23 1.090
C7: C2 1.548, C4 1.543, H9 1.092, H31 1.088
C8: H6 1.088, H16 1.090, C26 1.541, C30 1.547
C10: C2 1.505, H5 1.095, C26 1.547, C30 1.555
C18: H12 1.091, H17 1.092, C21 1.527, H34 1.089
C21: C18 1.527, C24 1.528, C30 1.530, C33 1.527
C24: H14 1.091, H15 1.091, C21 1.528, H25 1.092
C26: C8 1.541, C10 1.547, H19 1.091, H27 1.087
C30: C8 1.547, C10 1.555, C21 1.530, H29 1.096
C33: H13 1.091, H20 1.091, C21 1.527, H28 1.090

SMILES: CC(C)(C)[C@H]1CC[C@@H]1C1CCC1

Atoms in the order of the SMILES: C33, C21, C24, C18, C30, C8, C26, C10, C2, C3, C4, C7

---

atom,x (Å),y (Å),z (Å)
H1,-2.962,-0.858,-0.358
C2,-1.083,1.852,-0.110
H3,-0.335,2.482,0.373
C4,2.252,0.248,-0.143
O5,2.505,-1.262,-1.743
N6,1.135,-1.212,-1.449
H7,-0.493,-1.376,2.188
C8,-0.709,-0.323,2.002
C9,3.133,-0.384,-0.951
H10,-1.929,-0.838,-1.793
C11,-1.949,-1.037,-0.721
H12,-2.059,2.124,0.294
H13,2.462,1.001,0.594
H14,0.048,0.270,2.517
C15,0.987,-0.316,-0.500
H16,4.200,-0.321,-1.076
Si17,-0.731,0.043,0.174
H18,-1.675,-0.092,2.454
H19,-1.713,-2.091,-0.576
H20,-1.083,2.088,-1.175

Bonds of each atom but hydrogen, with their lengths:
C2: H3 1.091, H12 1.091, Si17 1.865, H20 1.091
C4: C9 1.352, H13 1.074, C15 1.430
O5: N6 1.402, C9 1.339
N6: O5 1.402, C15 1.314
C8: H7 1.091, H14 1.091, Si17 1.864, H18 1.091
C9: C4 1.352, O5 1.339, H16 1.076
C11: H1 1.091, H10 1.090, Si17 1.858, H19 1.090
C15: C4 1.430, N6 1.314, Si17 1.880
Si17: C2 1.865, C8 1.864, C11 1.858, C15 1.880

Aromatic bonds: C4:C9, C4:C15, O5:N6, O5:C9, N6:C15

SMILES: C[Si](C)(C)c1ccon1

Atoms in the order of the SMILES: C11, Si17, C8, C2, C15, C4, C9, O5, N6

---

atom,x (Å),y (Å),z (Å)
C1,-1.762,-1.633,0.013
H2,-0.877,-1.352,2.002
C3,-1.651,-1.131,-1.399
H4,3.363,3.082,1.602
H5,-2.773,-1.451,0.387
C6,2.160,0.751,3.750
C7,1.265,0.110,2.906
H8,-0.387,-2.733,-2.053
H9,0.206,0.231,-0.374
C10,0.143,-0.105,0.656
C11,2.768,2.252,1.952
C12,-0.751,-1.332,-3.637
C13,-2.282,0.052,-1.783
C14,1.095,0.524,1.580
H15,-2.648,1.458,-3.359
H16,1.753,1.925,0.097
C17,-2.151,0.541,-3.077
H18,0.699,-0.727,3.289
C19,-1.384,-0.151,-4.009
C20,-0.884,-1.815,-2.340
F21,3.763,2.438,4.072
C22,-0.784,-1.013,0.976
H23,-2.877,0.594,-1.058
H24,-0.155,-1.877,-4.356
C25,1.866,1.596,1.122
C26,2.895,1.816,3.256
H27,-1.281,0.227,-5.017
H28,-1.629,-2.718,0.028
H29,2.298,0.435,4.774

Bonds of each atom but hydrogen, with their lengths:
C1: C3 1.503, H5 1.093, C22 1.506, H28 1.093
C3: C1 1.503, C13 1.395, C20 1.393
C6: C7 1.387, C26 1.385, H29 1.080
C7: C6 1.387, C14 1.399, H18 1.081
C10: H9 1.085, C14 1.468, C22 1.336
C11: H4 1.080, C25 1.390, C26 1.381
C12: C19 1.391, C20 1.390, H24 1.081
C13: C3 1.395, C17 1.390, H23 1.083
C14: C7 1.399, C10 1.468, C25 1.398
C17: C13 1.390, H15 1.080, C19 1.391
C19: C12 1.391, C17 1.391, H27 1.081
C20: C3 1.393, H8 1.083, C12 1.390
F21: C26 1.344
C22: C1 1.506, H2 1.085, C10 1.336
C25: C11 1.390, C14 1.398, H16 1.082
C26: C6 1.385, C11 1.381, F21 1.344

Double bond: C10=C22
Aromatic bonds: C3:C13, C3:C20, C6:C7, C6:C26, C7:C14, C11:C25, C11:C26, C12:C19, C12:C20, C13:C17, C14:C25, C17:C19

C10=C22 E: C14 and C1 on opposite sides

SMILES: Fc1ccc(/C=C/Cc2ccccc2)cc1

Atoms in the order of the SMILES: F21, C26, C11, C25, C14, C10, C22, C1, C3, C13, C17, C19, C12, C20, C7, C6

---

atom,x (Å),y (Å),z (Å)
C1,1.501,1.791,1.738
H2,0.206,-0.319,-2.770
H3,-0.154,-3.809,0.551
C4,0.291,1.232,2.122
H5,3.042,1.895,0.253
H6,-1.272,-0.124,1.575
H7,0.276,-2.251,1.291
H8,-1.398,-2.836,1.307
H9,1.929,0.272,-1.241
N10,-0.789,-2.199,-0.574
C11,-0.431,-1.008,-0.845
Cl12,2.272,2.945,2.771
H13,-0.162,1.520,3.060
C14,1.467,0.534,-0.299
C15,-0.483,-2.786,0.718
H16,-1.275,-1.274,-2.769
C17,-0.732,-0.494,-2.239
C18,-1.501,0.750,-2.218
C19,-2.131,1.776,-2.175
H20,-2.689,2.679,-2.146
C21,-0.324,0.309,1.287
C22,2.101,1.447,0.534
C23,0.256,-0.052,0.071

Bonds of each atom but hydrogen, with their lengths:
C1: C4 1.387, Cl12 1.730, C22 1.389
C4: C1 1.387, H13 1.081, C21 1.388
N10: C11 1.273, C15 1.452
C11: N10 1.273, C17 1.516, C23 1.492
Cl12: C1 1.730
C14: H9 1.081, C22 1.389, C23 1.395
C15: H3 1.088, H7 1.091, H8 1.089, N10 1.452
C17: H2 1.092, C11 1.516, H16 1.088, C18 1.463
C18: C17 1.463, C19 1.205
C19: C18 1.205, H20 1.062
C21: C4 1.388, H6 1.081, C23 1.395
C22: C1 1.389, H5 1.079, C14 1.389
C23: C11 1.492, C14 1.395, C21 1.395

Double bond: N10=C11
Triple bond: C18#C19
Aromatic bonds: C1:C4, C1:C22, C4:C21, C14:C22, C14:C23, C21:C23

C11=N10 Z: C23 and C15 on the same side

SMILES: C#CC/C(=N/C)c1ccc(Cl)cc1

Atoms in the order of the SMILES: C19, C18, C17, C11, N10, C15, C23, C21, C4, C1, Cl12, C22, C14